## Enthalpies of homolysis, computed (isolated molecules, 298.15 K, some bonds left out, ±2 kJ/mol)

### COCOC(=O)C(N)C(C)C

bond	radicals formed	enthalpy of homolysis (kJ/mol)
C-H	[CH2]C(C)C(N)C(=O)OCOC + [H] (hydrogen atom)	427.4
N-H	COCOC(=O)C([NH])C(C)C + [H] (hydrogen atom)	421.7
C-H	CO[CH]OC(=O)C(N)C(C)C + [H] (hydrogen atom)	412.5
C-H	COCOC(=O)C(N)[C](C)C + [H] (hydrogen atom)	409.7
C-H	[CH2]OCOC(=O)C(N)C(C)C + [H] (hydrogen atom)	408.3
C-O	COC[O] + CC(C)C(N)[C]=O	403.9
C-C	C[CH]C(N)C(=O)OCOC + [CH3] (methyl radical)	375.5
C-O	C[O] (methoxy radical) + [CH2]OC(=O)C(N)C(C)C	373.8
C-C	COCO[C]=O + CC(C)[CH]N	360.1
C-O	[CH3] (methyl radical) + CC(C)C(N)C(=O)OC[O]	347.4
C-N	COCOC(=O)[CH]C(C)C + [NH2] (amino radical)	338.4
C-H	COCOC(=O)[C](N)C(C)C + [H] (hydrogen atom)	332.7
C-C	COCOC(=O)[CH]N + C[CH]C (isopropyl radical)	292.3

### COCOC(=O)C(N)C(N)=O

bond	radicals formed	enthalpy of homolysis (kJ/mol)
N-H	COCOC(=O)C(N)C([NH])=O + [H] (hydrogen atom)	486.7
C-N	COCOC(=O)C(N)[C]=O + [NH2] (amino radical)	427.9
N-H	COCOC(=O)C([NH])C(N)=O + [H] (hydrogen atom)	426.5
C-H	CO[CH]OC(=O)C(N)C(N)=O + [H] (hydrogen atom)	414.0
C-O	COC[O] + NC(=O)C(N)[C]=O	412.5
C-H	[CH2]OCOC(=O)C(N)C(N)=O + [H] (hydrogen atom)	410.8
C-O	[CH2]OC + NC(=O)C(N)C([O])=O	383.8
C-O	C[O] (methoxy radical) + [CH2]OC(=O)C(N)C(N)=O	377.7
C-O	[CH3] (methyl radical) + NC(=O)C(N)C(=O)OC[O]	349.0
C-N	COCOC(=O)[CH]C(N)=O + [NH2] (amino radical)	333.0
C-C	COCO[C]=O + N[CH]C(N)=O	312.6
C-H	COCOC(=O)[C](N)C(N)=O + [H] (hydrogen atom)	297.9
C-C	COCOC(=O)[CH]N + N[C]=O	290.4

### COCOC(=O)C(N)CO

bond	radicals formed	enthalpy of homolysis (kJ/mol)
O-H	COCOC(=O)C(N)C[O] + [H] (hydrogen atom)	451.4
N-H	COCOC(=O)C([NH])CO + [H] (hydrogen atom)	428.8
C-H	[CH2]OCOC(=O)C(N)CO + [H] (hydrogen atom)	412.1
C-H	CO[CH]OC(=O)C(N)CO + [H] (hydrogen atom)	410.9
C-O	[CH2]C(N)C(=O)OCOC + [OH] (hydroxyl radical)	405.7
C-O	COC[O] + NC([C]=O)CO	403.9
C-H	COCOC(=O)C(N)[CH]O + [H] (hydrogen atom)	393.8
C-O	C[O] (methoxy radical) + [CH2]OC(=O)C(N)CO	371.1
C-C	COCO[C]=O + N[CH]CO	360.4
C-O	[CH3] (methyl radical) + NC(CO)C(=O)OC[O]	345.3
C-N	COCOC(=O)[CH]CO + [NH2] (amino radical)	344.2
C-H	COCOC(=O)[C](N)CO + [H] (hydrogen atom)	336.8
C-C	COCOC(=O)[CH]N + [CH2]O	292.4

### COCOC(=O)C(N)Cc1ccccc1

bond	radicals formed	enthalpy of homolysis (kJ/mol)
C-H	COCOC(=O)C(N)Cc1cc[c]cc1 + [H] (hydrogen atom)	472.3
C-H	COCOC(=O)C(N)Cc1c[c]ccc1 + [H] (hydrogen atom)	470.6
C-H	COCOC(=O)C(N)Cc1[c]cccc1 + [H] (hydrogen atom)	469.4
C-C	[CH2]C(N)C(=O)OCOC + [c]1ccccc1 (phenyl radical)	439.1
N-H	COCOC(=O)C([NH])Cc1ccccc1 + [H] (hydrogen atom)	421.7
C-H	CO[CH]OC(=O)C(N)Cc1ccccc1 + [H] (hydrogen atom)	411.1
C-H	[CH2]OCOC(=O)C(N)Cc1ccccc1 + [H] (hydrogen atom)	408.1
C-O	COC[O] + NC([C]=O)Cc1ccccc1	402.9
C-H	COCOC(=O)C(N)[CH]c1ccccc1 + [H] (hydrogen atom)	384.0
C-O	C[O] (methoxy radical) + [CH2]OC(=O)C(N)Cc1ccccc1	375.9
C-C	COCO[C]=O + N[CH]Cc1ccccc1	358.4
C-O	[CH3] (methyl radical) + NC(Cc1ccccc1)C(=O)OC[O]	347.4
C-N	COCOC(=O)[CH]Cc1ccccc1 + [NH2] (amino radical)	341.8
C-H	COCOC(=O)[C](N)Cc1ccccc1 + [H] (hydrogen atom)	331.6
C-C	COCOC(=O)[CH]N + [CH2]c1ccccc1 (benzyl radical)	251.9

### COCOC(=O)C(N)F

bond	radicals formed	enthalpy of homolysis (kJ/mol)
N-H	COCOC(=O)C([NH])F + [H] (hydrogen atom)	444.1
C-H	CO[CH]OC(=O)C(N)F + [H] (hydrogen atom)	411.6
C-F	COCOC(=O)[CH]N + [F] (fluorine atom)	410.3
C-H	[CH2]OCOC(=O)C(N)F + [H] (hydrogen atom)	409.8
C-O	COC[O] + NC(F)[C]=O	406.4
C-O	[CH2]OC + NC(F)C([O])=O	386.1
C-O	C[O] (methoxy radical) + [CH2]OC(=O)C(N)F	373.8
C-N	COCOC(=O)[CH]F + [NH2] (amino radical)	371.5
C-C	COCO[C]=O + N[CH]F	370.4
C-H	COCOC(=O)[C](N)F + [H] (hydrogen atom)	368.1
C-O	[CH3] (methyl radical) + NC(F)C(=O)OC[O]	348.1

### COCOC(=O)C(N)N

bond	radicals formed	enthalpy of homolysis (kJ/mol)
N-H	COCOC(=O)C([NH])N + [H] (hydrogen atom)	424.8
C-H	CO[CH]OC(=O)C(N)N + [H] (hydrogen atom)	411.0
C-H	[CH2]OCOC(=O)C(N)N + [H] (hydrogen atom)	409.5
C-O	COC[O] + NC(N)[C]=O	400.4
C-O	C[O] (methoxy radical) + [CH2]OC(=O)C(N)N	371.9
C-C	COCO[C]=O + N[CH]N	350.5
C-O	[CH3] (methyl radical) + NC(N)C(=O)OC[O]	344.7
C-H	COCOC(=O)[C](N)N + [H] (hydrogen atom)	312.0
C-N	COCOC(=O)[CH]N + [NH2] (amino radical)	290.5